Conformers, calculated (gas phase, atoms numbered as in the SMILES, hydrogens last, from a machine-learned potential, ±0.4 kJ/mol)

CCN1C[C@H]([N+](=O)[O-])CC1=O

| conformer | shape | relative energy (kJ/mol) |
| --- | --- | --- |
| 1 | C1-C2-N3-C4 74°; C4-C5-N6-O7 118° | 0.00 |
| 2 | C1-C2-N3-C4 -70°; C4-C5-N6-O7 75° | 0.24 |
| 3 | C1-C2-N3-C4 79°; C4-C5-N6-O7 -70° | 0.56 |
| 4 | C1-C2-N3-C4 -79°; C4-C5-N6-O7 -63° | 1.06 |
| 5 | C1-C2-N3-C4 -75°; C4-C5-N6-O7 46° | 2.61 |

CCNc1cccc(Cc2ccccc2)c1

| conformer | shape | relative energy (kJ/mol) |
| --- | --- | --- |
| 1 | C1-C2-N3-C4 174°; C2-N3-C4-C5 -163°; C7-C8-C9-C10 125°; C8-C9-C10-C11 116° | 0.00 |
| 2 | C1-C2-N3-C4 -64°; C2-N3-C4-C5 159°; C7-C8-C9-C10 -129°; C8-C9-C10-C11 54° | 0.41 |
| 3 | C1-C2-N3-C4 173°; C2-N3-C4-C5 -165°; C7-C8-C9-C10 -114°; C8-C9-C10-C11 51° | 0.44 |
| 4 | C1-C2-N3-C4 172°; C2-N3-C4-C5 -164°; C7-C8-C9-C10 -108°; C8-C9-C10-C11 59° | 0.84 |
| 5 | C1-C2-N3-C4 173°; C2-N3-C4-C5 20°; C7-C8-C9-C10 66°; C8-C9-C10-C11 -115° | 1.61 |

C[C@H](CN(N)c1nn[nH]n1)C(=O)O

| conformer | shape | relative energy (kJ/mol) |
| --- | --- | --- |
| 1 | C1-C2-C3-N4 177°; C2-C3-N4-N5 80°; C3-N4-N5-H20 140°; C3-N4-C6-N7 -20°; C1-C2-C11-O12 -143° | 0.00 |
| 2 | C1-C2-C3-N4 -58°; C2-C3-N4-N5 -65°; C3-N4-N5-H20 -141°; C3-N4-C6-N7 23°; C1-C2-C11-O12 13° | 2.16 |
| 3 | C1-C2-C3-N4 177°; C2-C3-N4-N5 78°; C3-N4-N5-H20 -104°; C3-N4-C6-N7 165°; C1-C2-C11-O12 -141° | 2.19 |
| 4 | C1-C2-C3-N4 -57°; C2-C3-N4-N5 -64°; C3-N4-N5-H20 105°; C3-N4-C6-N7 -163°; C1-C2-C11-O12 12° | 4.26 |
| 5 | C1-C2-C3-N4 -51°; C2-C3-N4-N5 -51°; C3-N4-N5-H20 -88°; C3-N4-C6-N7 158°; C1-C2-C11-O12 168° | 6.44 |

CC(=O)C/C=C/C(=O)CBr

| conformer | shape | relative energy (kJ/mol) |
| --- | --- | --- |
| 1 | C1-C2-C4-C5 171°; C2-C4-C5-C6 -131°; C5-C6-C7-O8 -178°; C6-C7-C9-Br10 76° | 0.00 |
| 2 | C1-C2-C4-C5 174°; C2-C4-C5-C6 -127°; C5-C6-C7-O8 -178°; C6-C7-C9-Br10 75° | 0.09 |
| 3 | C1-C2-C4-C5 163°; C2-C4-C5-C6 -133°; C5-C6-C7-O8 176°; C6-C7-C9-Br10 -74° | 3.00 |
| 4 | C1-C2-C4-C5 87°; C2-C4-C5-C6 -117°; C5-C6-C7-O8 177°; C6-C7-C9-Br10 -75° | 3.00 |
| 5 | C1-C2-C4-C5 82°; C2-C4-C5-C6 -112°; C5-C6-C7-O8 2°; C6-C7-C9-Br10 62° | 3.05 |

CC(=O)C/C=C\C(=O)CBr

| conformer | shape | relative energy (kJ/mol) |
| --- | --- | --- |
| 1 | C1-C2-C4-C5 -177°; C2-C4-C5-C6 178°; C5-C6-C7-O8 2°; C6-C7-C9-Br10 64° | 0.00 |
| 2 | C1-C2-C4-C5 159°; C2-C4-C5-C6 -70°; C5-C6-C7-O8 2°; C6-C7-C9-Br10 63° | 0.67 |

NC(=O)CCc1ccc(Cl)cc1

| conformer | shape | relative energy (kJ/mol) |
| --- | --- | --- |
| 1 | H13-N1-C2-O3 -5°; N1-C2-C4-C5 -139°; C2-C4-C5-C6 67°; C4-C5-C6-C7 -90° | 0.00 |
| 2 | H13-N1-C2-O3 -3°; N1-C2-C4-C5 -144°; C2-C4-C5-C6 69°; C4-C5-C6-C7 -90° | 0.10 |
| 3 | H13-N1-C2-O3 -3°; N1-C2-C4-C5 -180°; C2-C4-C5-C6 180°; C4-C5-C6-C7 -90° | 5.04 |